**Computed reaction thermochemistry (gas phase, 298.15 K, machine-learned potential, ±2 kJ/mol)**

reaction: type | reaction enthalpy (kJ/mol) | ΔG (kJ/mol)
- COC(=O)C=CC#N + C (methane) -> C=CC(=O)OC + CC#N (acetonitrile): exchange of groups with methane | 7 | 3
- COC(=O)C=CC#N + O (water) -> CO (methanol) + N#CC=CC(=O)O: hydrolysis of the C(=O)-O bond | 24 | 19
- COC(=O)C=CC#N + Cl (hydrogen chloride) -> COC(=O)CC(Cl)C#N: addition of hydrogen chloride to the C=C bond | -37 | 8
- COC(=O)C=CC#N + ClCl (chlorine) -> N#CC=CC(=O)OCCl + Cl (hydrogen chloride): chlorination of a saturated carbon | -114 | -111